Computed isomers (gas phase, 298.15 K):

C5H4ClNOS (±0.19 kcal/mol)

isomer: ΔH relative to the lowest isomer listed (kcal/mol)
- O/C(=C\Cl)c1nccs1: 0.0
- O/C(=C/Cl)c1nccs1: 0.5

C9H12BN3O4S (±0.8 kcal/mol)

- N#C[C@@H]1C[C@@H]([C@@H](O)B(O)O)[C@H](NO)c2ncsc21: 0.0
- CC(C)OB(O)c1ccc([C@@H](O)c2nnon2)s1: 31.7

C10H9N5O2S (±0.8 kcal/mol)

- O=C(Nc1ccnnc1)Nc1onc2c1SCC2: 0.0
- O=C(Nc1nnon1)[C@@H]1CSc2ccncc2C1: 3.0

C7H9NO3 (±0.5 kcal/mol)

- C=CCC(=O)C(=O)CC(N)=O: 0.0
- COCCC(=O)C(=O)CC#N: 20.1

C9H12ClNO (±0.5 kcal/mol)

- NC[C@@H](CO)c1ccc(Cl)cc1: 0.0
- OC[C@@H](CCCl)c1ccncc1: 1.9
- NCC[C@@H](Cl)Oc1ccccc1: 3.7
- CC(=O)N[C@H]1C=C[C@@H](CCl)C=C1: 4.5
- NC[C@@H](Cl)COc1ccccc1: 5.8
- COC[C@@H](Cl)c1ccc(N)cc1: 6.0
- CC(=O)N/C=C/C=C/C=C/CCl: 14.7
- CN(C)c1cccc(OCCl)c1: 15.8

C7H14N2O2 (±0.2 kcal/mol)

- CN(C)[C@@H]1C[C@H](CN)OC1=O: 0.0
- CN(C)[C@@H]1C[C@@H](CN)OC1=O: 0.9

C10H16O2 (±0.5 kcal/mol)

- CC(C)C1=CCC[C@@H]1CC(=O)O: 0.0
- CC(C)(C)c1ccc(CCO)o1: 17.3
- COC[C@@H]1C=CCC[C@H]1C(C)=O: 28.5
- C=CCCOC(=O)CC1CCC1: 34.8
- C=C[C@@H](O/C=C/C(C)=O)C(C)C: 38.6

C11H9FN2OS (±0.7 kcal/mol)

- O=C(Nc1ccc(F)cc1)Nc1cccs1: 0.0
- O=CCc1cccc(Nc2nccs2)c1F: 17.9
- Fc1ccc(NC(=S)Nc2ccco2)cc1: 23.5
- Nc1cc(S)c(/C=N/O)c2ccc(F)cc12: 36.4